## Bonds broken and formed, calculated (isolated molecules, 298.15 K, bond dissociation enthalpies in kcal/mol, machine-learned potential, ±0.6 kcal/mol)

CC(C)(C)C1CCCC(c2ccccc2)N1 + Cl → CC(C)(C)C1CCCC(c2ccc(Cl)cc2)N1 + [H][H]
Broken: C-H in CC(C)(C)C1CCCC(c2ccccc2)N1 112.7, Cl-H in Cl 103.0
Formed: C-Cl in CC(C)(C)C1CCCC(c2ccc(Cl)cc2)N1 95.2, H-H in [H][H] 104.1
ΔH = 215.7 - 199.3 = 16.4 kcal/mol